## Tautomeric equilibria (calculated, isolated molecules, 298.15 K, ±0.4 to 0.9 kcal/mol)

tautomer A,tautomer B,ΔH (A to B) (kcal/mol),ΔG (A to B) (kcal/mol)
NC1COC(O)=C1C(F)(F)F,NC1COC(=O)C1C(F)(F)F,-18.1,-18.0
COc1cc(CO)cc(C(=O)N=c2nc[nH]n2C(C)(C)C)c1,COc1cc(CO)cc(C(=O)Nc2ncnn2C(C)(C)C)c1,-25.5,-25.1
COc1cc(CO)cc(C(O)=Nc2ncnn2C(C)(C)C)c1,COc1cc(CO)cc(C(=O)Nc2ncnn2C(C)(C)C)c1,3.6,3.4
COc1cc(CO)cc(C(=O)N=c2[nH]cnn2C(C)(C)C)c1,COc1cc(CO)cc(C(=O)Nc2ncnn2C(C)(C)C)c1,1.8,1.7
CP(COC(F)F)c1nc(F)n[nH]1,CP(COC(F)F)c1nnc(F)[nH]1,8.0,7.8
CP(COC(F)F)c1n[nH]c(F)n1,CP(COC(F)F)c1nnc(F)[nH]1,5.1,5.0
N=C(O)c1cc(Cl)no1,NC(=O)c1cc(Cl)no1,-12.2,-12.6
COCOC(=O)C=C(N)O,COCOC(=O)CC(N)=O,-6.3,-7.4
COCOC(O)=CC(N)=O,COCOC(=O)CC(N)=O,-9.3,-9.4
COCOC(O)=CC(=N)O,COCOC(=O)CC(N)=O,-29.7,-30.2
COCOC(=O)CC(=N)O,COCOC(=O)CC(N)=O,-12.8,-13.3
OC1=C(F)C(C2CC2)CO1,O=C1OCC(C2CC2)C1F,-27.8,-27.3